Conformers (calculated, gas phase, atoms numbered as in the SMILES, hydrogens last, machine-learned potential, ±0.004 eV)

FC(F)(F)O[C@@H]1CCCNSC1:

| conformer | shape | ΔE (eV) |
| --- | --- | --- |
| 1 | F1-C2-O5-C6 -59°; C2-O5-C6-C7 -126° | 0.000 |
| 2 | F1-C2-O5-C6 -61°; C2-O5-C6-C7 -110° | 0.008 |
| 3 | F1-C2-O5-C6 41°; C2-O5-C6-C7 -170° | 0.043 |
| 4 | F1-C2-O5-C6 41°; C2-O5-C6-C7 -169° | 0.049 |
| 5 | F1-C2-O5-C6 -157°; C2-O5-C6-C7 -69° | 0.068 |

FC(F)(F)O[C@@H]1CCCS1:

| conformer | shape | ΔE (eV) |
| --- | --- | --- |
| 1 | F1-C2-O5-C6 -55°; C2-O5-C6-C7 -151° | 0.000 |
| 2 | F1-C2-O5-C6 -53°; C2-O5-C6-C7 -152° | 0.056 |
| 3 | F1-C2-O5-C6 -68°; C2-O5-C6-C7 50° | 0.181 |
| 4 | F1-C2-O5-C6 -158°; C2-O5-C6-C7 85° | 0.199 |
| 5 | F1-C2-O5-C6 37°; C2-O5-C6-C7 45° | 0.214 |

FC(F)(F)O[C@@H]1CCCS[C@@H]1CCCc1nccnn1:

| conformer | shape | ΔE (eV) |
| --- | --- | --- |
| 1 | F1-C2-O5-C6 -57°; C2-O5-C6-C7 -132°; S10-C11-C12-C13 60°; C11-C12-C13-C14 -97°; C12-C13-C14-C15 -65°; O5 on C6 equatorial; C12 on C11 axial | 0.000 |
| 2 | F1-C2-O5-C6 -177°; C2-O5-C6-C7 -129°; S10-C11-C12-C13 67°; C11-C12-C13-C14 179°; C12-C13-C14-C15 178°; O5 on C6 equatorial; C12 on C11 axial | 0.016 |
| 3 | F1-C2-O5-C6 51°; C2-O5-C6-C7 -160°; S10-C11-C12-C13 68°; C11-C12-C13-C14 175°; C12-C13-C14-C15 -67°; O5 on C6 equatorial; C12 on C11 axial | 0.030 |
| 4 | F1-C2-O5-C6 -57°; C2-O5-C6-C7 -132°; S10-C11-C12-C13 64°; C11-C12-C13-C14 64°; C12-C13-C14-C15 172°; O5 on C6 equatorial; C12 on C11 axial | 0.036 |
| 5 | F1-C2-O5-C6 64°; C2-O5-C6-C7 -130°; S10-C11-C12-C13 65°; C11-C12-C13-C14 64°; C12-C13-C14-C15 175°; O5 on C6 equatorial; C12 on C11 axial | 0.037 |